Calculated conformers (isolated molecules, atoms numbered as in the SMILES, hydrogens last, ±0.4 kJ/mol)

CO[C@H]1[C@H]2CSCS[C@H]2CC[C@H]1B(O)O:

conformer: shape | ΔE (kJ/mol)
1: C1-O2-C3-C4 62°; C11-C12-B13-O14 168°; C12-B13-O14-H31 -6°; C12-B13-O15-H32 -176°; hydrogen bond O14-H···O2 1.92 Å | 0.0
2: C1-O2-C3-C4 148°; C11-C12-B13-O14 164°; C12-B13-O14-H31 -7°; C12-B13-O15-H32 -177°; hydrogen bond O14-H···O2 1.93 Å | 5.2
3: C1-O2-C3-C4 105°; C11-C12-B13-O14 79°; C12-B13-O14-H31 4°; C12-B13-O15-H32 176°; O2 on C3 axial; C5 on C4 equatorial; S8 on C9 axial; B13 on C12 equatorial; C3 on C4 axial; C10 on C9 equatorial; hydrogen bond O14-H···O2 1.93 Å | 14.0
4: C1-O2-C3-C4 151°; C11-C12-B13-O14 -20°; C12-B13-O14-H31 3°; C12-B13-O15-H32 -8°; hydrogen bond O15-H···O2 1.93 Å | 18.8
5: C1-O2-C3-C4 110°; C11-C12-B13-O14 72°; C12-B13-O14-H31 5°; C12-B13-O15-H32 -2°; hydrogen bond O14-H···O2 2.00 Å | 34.3

CO[C@H]1[C@@H]2CSCS[C@H]2CC[C@H]1B(O)O:

1: C1-O2-C3-C4 159°; C11-C12-B13-O14 -29°; C12-B13-O14-H31 -177°; C12-B13-O15-H32 -2°; hydrogen bond O15-H···O2 1.88 Å | 0.0
2: C1-O2-C3-C4 161°; C11-C12-B13-O14 152°; C12-B13-O14-H31 -2°; C12-B13-O15-H32 -177°; hydrogen bond O14-H···O2 1.89 Å | 1.6
3: C1-O2-C3-C4 158°; C11-C12-B13-O14 -125°; C12-B13-O14-H31 -2°; C12-B13-O15-H32 179°; O2 on C3 equatorial; C5 on C4 equatorial; S8 on C9 equatorial; B13 on C12 axial; C3 on C4 equatorial; C10 on C9 equatorial | 6.8
4: C1-O2-C3-C4 156°; C11-C12-B13-O14 -135°; C12-B13-O14-H31 -179°; C12-B13-O15-H32 177° | 32.8

CO[C@H]1[C@@H]2CSCS[C@@H]2CC[C@H]1B(O)O:

1: C1-O2-C3-C4 67°; C11-C12-B13-O14 -87°; C12-B13-O14-H31 177°; C12-B13-O15-H32 0°; O2 on C3 axial; C5 on C4 axial; S8 on C9 equatorial; B13 on C12 equatorial; C3 on C4 equatorial; C10 on C9 axial; hydrogen bond O15-H···O2 1.90 Å | 0.0
2: C1-O2-C3-C4 84°; C11-C12-B13-O14 169°; C12-B13-O14-H31 180°; C12-B13-O15-H32 -180°; O2 on C3 axial; C5 on C4 axial; S8 on C9 equatorial; B13 on C12 equatorial; C3 on C4 equatorial; C10 on C9 axial | 21.5
3: C1-O2-C3-C4 78°; C11-C12-B13-O14 -174°; C12-B13-O14-H31 2°; C12-B13-O15-H32 4° | 38.1
4: C1-O2-C3-C4 157°; C11-C12-B13-O14 -134°; C12-B13-O14-H31 -179°; C12-B13-O15-H32 177° | 45.7